Computed conformers (isolated molecules, atoms numbered as in the SMILES, hydrogens last, ±0.1 kcal/mol)

CS(=O)(=O)C[C@@H](F)Br:

conformer	shape	energy above the lowest (kcal/mol)
1	C1-S2-C5-C6 -76°; S2-C5-C6-F7 69°	0.00
2	C1-S2-C5-C6 85°; S2-C5-C6-F7 161°	1.43
3	C1-S2-C5-C6 165°; S2-C5-C6-F7 70°	2.73
4	C1-S2-C5-C6 -160°; S2-C5-C6-F7 165°	3.55
5	C1-S2-C5-C6 79°; S2-C5-C6-F7 81°	3.72

14
CS(=O)(=O)C[C@@H](F)Br conformer 1, 0.00 kcal/mol
C -1.579 -1.007 0.140
S 0.150 -1.178 -0.161
O 0.367 -1.185 -1.578
O 0.638 -2.247 0.656
C 0.894 0.322 0.474
C 0.687 1.506 -0.431
F -0.630 1.873 -0.430
Br 1.739 3.005 0.199
H -2.022 -1.932 -0.222
H -1.745 -0.903 1.208
H -1.961 -0.154 -0.411
H 0.517 0.514 1.477
H 1.952 0.073 0.532
H 0.992 1.313 -1.453

14
CS(=O)(=O)C[C@@H](F)Br conformer 2, 1.43 kcal/mol
C 1.880 0.146 0.118
S 0.498 -0.753 0.741
O 0.639 -0.832 2.163
O 0.333 -1.942 -0.043
C -0.938 0.272 0.449
C -1.548 0.138 -0.925
F -2.824 0.614 -0.876
Br -0.587 1.158 -2.266
H 2.743 -0.471 0.360
H 1.784 0.273 -0.955
H 1.944 1.100 0.633
H -1.657 -0.119 1.173
H -0.709 1.305 0.704
H -1.558 -0.888 -1.276

14
CS(=O)(=O)C[C@@H](F)Br conformer 3, 2.73 kcal/mol
C -0.233 1.695 1.286
S 0.721 0.663 0.218
O 0.911 1.352 -1.025
O 1.842 0.174 0.957
C -0.409 -0.691 -0.113
C 0.071 -1.501 -1.292
F 1.188 -2.196 -0.964
Br -1.317 -2.759 -1.808
H 0.421 2.523 1.548
H -1.109 2.057 0.756
H -0.503 1.135 2.178
H -1.373 -0.246 -0.349
H -0.484 -1.314 0.776
H 0.275 -0.891 -2.166

14
CS(=O)(=O)C[C@@H](F)Br conformer 4, 3.55 kcal/mol
C -1.483 1.515 0.201
S -0.236 0.439 0.835
O 0.772 1.245 1.448
O -0.876 -0.614 1.570
C 0.413 -0.302 -0.661
C 1.155 -1.589 -0.380
F 1.310 -2.251 -1.565
Br 2.898 -1.273 0.381
H -2.264 0.928 -0.275
H -1.877 2.042 1.067
H -1.029 2.220 -0.489
H -0.451 -0.554 -1.278
H 1.044 0.422 -1.171
H 0.623 -2.229 0.316

CS(=O)(=O)C[C@@H](F)CCO:

conformer	shape	energy above the lowest (kcal/mol)
1	C1-S2-C5-C6 -65°; S2-C5-C6-F7 119°; C5-C6-C8-C9 76°; C6-C8-C9-O10 -66°; C8-C9-O10-H21 92°; hydrogen bond O10-H···O4 2.00 Å	0.00
2	C1-S2-C5-C6 -72°; S2-C5-C6-F7 71°; C5-C6-C8-C9 -174°; C6-C8-C9-O10 78°; C8-C9-O10-H21 -56°	0.02
3	C1-S2-C5-C6 -179°; S2-C5-C6-F7 125°; C5-C6-C8-C9 70°; C6-C8-C9-O10 -70°; C8-C9-O10-H21 96°; hydrogen bond O10-H···O3 1.91 Å	0.10
4	C1-S2-C5-C6 61°; S2-C5-C6-F7 -68°; C5-C6-C8-C9 55°; C6-C8-C9-O10 51°; C8-C9-O10-H21 177°	0.19
5	C1-S2-C5-C6 65°; S2-C5-C6-F7 -66°; C5-C6-C8-C9 172°; C6-C8-C9-O10 -63°; C8-C9-O10-H21 177°	0.69